Tautomeric equilibria (calculated, isolated molecules, 298.15 K, machine-learned potential, ±0.4 kcal/mol):

| tautomer A | tautomer B | ΔH (A to B) (kcal/mol) | ΔG (A to B) (kcal/mol) | B at equilibrium (%) |
| --- | --- | --- | --- | --- |
| C=C(O)OOCC(=O)OC | COC(=O)COOC(C)=O | -19.2 | -19.9 | >99 |
| C=C(O)OOCCOC | COCCOOC(C)=O | -22.3 | -23.2 | >99 |
| COOC(O)=CB(O)O | COOC(=O)CB(O)O | -15.4 | -15.9 | >99 |